Bonds broken and formed, calculated (isolated molecules, 298.15 K, bond dissociation enthalpies in kJ/mol, ±2 kJ/mol)

C1CCOCOC1 + ClCl (chlorine) -> ClC1CCCOCO1 + Cl (hydrogen chloride)
Broken: C-H in C1CCOCOC1 402, Cl-Cl in ClCl (chlorine) 242
Formed: C-Cl in ClC1CCCOCO1 347, H-Cl in Cl (hydrogen chloride) 431
ΔH = 644 - 778 = -134 kJ/mol

NC(=O)c1cccc(NC[N+](=O)[O-])c1 + C (methane) -> C[N+](=O)[O-] (nitromethane) + CNc1cccc(C(N)=O)c1
Broken: N-C in NC(=O)c1cccc(NC[N+](=O)[O-])c1 228, C-H in C (methane) 438
Formed: N-C in C[N+](=O)[O-] (nitromethane) 253, C-H in CNc1cccc(C(N)=O)c1 383
ΔH = 666 - 636 = 30 kJ/mol